# Calculated bond lengths and angles (isolated molecules, atoms numbered as in the SMILES, hydrogens last)

## O=C(/C=C/C(F)F)CC(F)(F)F

bond: length (Å)
O1=C2: 1.210
C2-C3: 1.488
C3=C4: 1.332
C4-C5: 1.491
C5-F6: 1.360
C5-F7: 1.354
C2-C8: 1.520
C8-C9: 1.508
C9-F10: 1.340
C9-F11: 1.335
C9-F12: 1.334

angle: value (degrees)
O1-C2-C3: 122.4
O1-C2-C8: 120.3
C3-C2-C8: 117.3
C2-C3-C4: 120.1
C3-C4-C5: 123.3
C4-C5-F6: 109.3
C4-C5-F7: 111.4
F6-C5-F7: 107.5
C2-C8-C9: 112.8
C8-C9-F10: 112.0
C8-C9-F11: 110.8
C8-C9-F12: 111.7
F10-C9-F11: 107.2
F10-C9-F12: 107.2

## COc1ccc(/C=C/C=N/c2ccccc2)cc1

bond: length (Å)
C1-O2: 1.415
O2-C3: 1.356
C3:C4: 1.400
C4:C5: 1.379
C5:C6: 1.405
C6-C7: 1.458
C7=C8: 1.346
C8-C9: 1.446
C9=N10: 1.281
N10-C11: 1.409
C11:C12: 1.397
C12:C13: 1.391
C13:C14: 1.390
C14:C15: 1.392
C15:C16: 1.388
C6:C17: 1.393
C17:C18: 1.393
C18:C3: 1.390
C16:C11: 1.396

angle: value (degrees)
C1-O2-C3: 116.9
O2-C3-C4: 115.7
O2-C3-C18: 124.6
C4-C3-C18: 119.7
C3-C4-C5: 120.3
C4-C5-C6: 121.1
C5-C6-C7: 123.0
C5-C6-C17: 117.7
C7-C6-C17: 119.3
C6-C7-C8: 127.0
C7-C8-C9: 121.2
C8-C9-N10: 121.5
C9-N10-C11: 117.6
N10-C11-C12: 122.4

## CCc1nnc(SC)o1

bond: length (Å)
C1-C2: 1.527
C2-C3: 1.481
C3:N4: 1.286
N4:N5: 1.408
N5:C6: 1.290
C6-S7: 1.730
S7-C8: 1.802
C6:O9: 1.356
O9:C3: 1.368

angle: value (degrees)
C1-C2-C3: 112.3
C2-C3-N4: 129.0
C2-C3-O9: 118.4
N4-C3-O9: 112.6
C3-N4-N5: 106.5
N4-N5-C6: 105.3
N5-C6-S7: 129.3
N5-C6-O9: 113.6
S7-C6-O9: 117.1
C6-S7-C8: 97.4
C6-O9-C3: 101.9

## C=CN(C(=O)O)C1CC1

bond: length (Å)
C1=C2: 1.333
C2-N3: 1.404
N3-C4: 1.373
C4=O5: 1.208
C4-O6: 1.350
N3-C7: 1.434
C7-C8: 1.495
C8-C9: 1.498
C9-C7: 1.503

angle: value (degrees)
C1-C2-N3: 125.2
C2-N3-C4: 116.7
C2-N3-C7: 119.9
C4-N3-C7: 122.2
N3-C4-O5: 125.1
N3-C4-O6: 112.2
O5-C4-O6: 122.7
N3-C7-C8: 119.1
N3-C7-C9: 117.5
C8-C7-C9: 60.0
C7-C8-C9: 60.3
C8-C9-C7: 59.8

## C#Cc1ncccc1C

bond: length (Å)
C1#C2: 1.207
C2-C3: 1.436
C3:N4: 1.340
N4:C5: 1.332
C5:C6: 1.389
C6:C7: 1.388
C7:C8: 1.390
C8-C9: 1.499
C8:C3: 1.405

angle: value (degrees)
C1-C2-C3: 177.7
C2-C3-N4: 116.6
C2-C3-C8: 119.3
N4-C3-C8: 124.1
C3-N4-C5: 117.4
N4-C5-C6: 123.4
C5-C6-C7: 118.4
C6-C7-C8: 119.8
C7-C8-C9: 122.0
C7-C8-C3: 116.8
C9-C8-C3: 121.1

## O=C[SiH2]OCOc1ccccc1

bond: length (Å)
O1=C2: 1.218
C2-Si3: 1.907
Si3-O4: 1.649
O4-C5: 1.399
C5-O6: 1.404
O6-C7: 1.375
C7:C8: 1.392
C8:C9: 1.386
C9:C10: 1.393
C10:C11: 1.387
C11:C12: 1.394
C12:C7: 1.391

angle: value (degrees)
O1-C2-Si3: 116.8
C2-Si3-O4: 113.8
Si3-O4-C5: 120.9
O4-C5-O6: 112.2
C5-O6-C7: 117.5
O6-C7-C8: 115.3
O6-C7-C12: 124.0
C8-C7-C12: 120.7
C7-C8-C9: 119.7
C8-C9-C10: 120.4
C9-C10-C11: 119.4
C10-C11-C12: 121.0
C11-C12-C7: 118.9